Reaction enthalpies from bond strengths, calculated (isolated molecules, 298.15 K, bond dissociation enthalpies in kJ/mol, ±3 kJ/mol):

COC1CCC(S)C(NC(C)=O)C1 + OO (hydrogen peroxide) -> COO (methyl hydroperoxide) + CC(=O)NC1CC(O)CCC1S; broken O-C in COC1CCC(S)C(NC(C)=O)C1 368, O-O in OO (hydrogen peroxide) 210; formed O-O in COO (methyl hydroperoxide) 184, C-O in CC(=O)NC1CC(O)CCC1S 402; ΔH 578 - 586 = -8 kJ/mol